**Calculated enthalpies of isomers (isolated molecules, 298.15 K, ±0.8 kcal/mol)**

C10H9F2NO3

isomer,relative enthalpy (kcal/mol)
O=[N+]([O-])c1ccc(/C=C(\O)CC(F)F)cc1,45.0
O=C[C@@H](CC(F)F)c1ccc([N+](=O)[O-])cc1,43.6
O=C(O)c1cc(C/C=N/O)cc(C(F)F)c1,0.0

C17H18O2S

isomer,relative enthalpy (kcal/mol)
O=C(O[C@@H]1CCCCCS1)c1cccc2ccccc12,1.9
O=C(O[C@@H]1CCCCSC1)c1cccc2ccccc12,0.0